Computed enthalpies of isomers (isolated molecules, 298.15 K, ±0.3 kcal/mol)

**C12H17F4NO2S**

isomer	relative enthalpy (kcal/mol)
F[C@H]1[C@@H]2C[C@H](C(F)(F)F)NCC[C@H]2[C@H]2OCO[C@@H](S)[C@H]12	8.1
F[C@H]1[C@H]2C[C@@H](C(F)(F)F)NCC[C@@H]2[C@H]2OCO[C@@H](S)[C@@H]12	3.7
F[C@H]1[C@@H]2C[C@H](C(F)(F)F)NCC[C@H]2[C@@H]2OCO[C@H](S)[C@H]12	3.2
F[C@H]1[C@@H]2C[C@H](C(F)(F)F)NCC[C@H]2[C@@H]2OCO[C@@H](S)[C@H]12	0.0

**C4H12N2**

isomer	relative enthalpy (kcal/mol)
CNCN(C)C	10.7
CN(C)CCN	6.0
CCNCCN	0.0

**C8H15NO**

isomer	relative enthalpy (kcal/mol)
CC(=O)N/C(C)=C/C(C)C	0.4
CC(=O)N/C(C)=C\C(C)C	0.0

**C12H19NO2S3**

isomer	relative enthalpy (kcal/mol)
C=C[C@H](O)[C@]12NCOC[C@@]13CC[C@H](S)[C@@H]3SCS2	27.5
C=C[C@H](O)[C@]12NCOC[C@@]13CC[C@@H](S)[C@@H]3SCS2	26.4
C=C[C@H](O)[C@]12NCOC[C@]13CC[C@@H](S)[C@H]3SCS2	0.8
C=C[C@H](O)[C@]12NCOC[C@]13CC[C@@H](S)[C@@H]3SCS2	0.0